# Geometry and vibrations, computed (isolated molecules, Å, at the energy minimum)

## Cc1cc([C@](O)(CCO)c2ccccc2)cnn1, C14H16N2O2

Harmonic vibrations (cm^-1): 20, 42, 55, 61, 75, 107, 146, 193, 210, 236, 240, 253, 274, 279, 359, 376, 400, 414, 420, 452, 483, 530, 543, 570, 596, 613, 626, 664, 713, 717, 761, 771, 835, 866, 871, 911, 938, 946, 954, 965, 996, 999, 1010, 1016, 1017, 1034, 1050, 1066, 1091, 1098, 1105, 1110, 1145, 1170, 1174, 1202, 1208, 1241, 1250, 1282, 1307, 1318, 1324, 1353, 1380, 1399, 1421, 1431, 1453, 1468, 1474, 1480, 1493, 1496, 1527, 1529, 1589, 1630, 1638, 1650, 3033, 3046, 3055, 3083, 3105, 3111, 3156, 3177, 3185, 3188, 3195, 3207, 3216, 3217, 3712, 3862
Zero-point energy: 175.3 kcal/mol
Entropy at 298.15 K (vibrations below 60 cm^-1 counted as 60): 542.3 J/(mol K)
Rotational constants (GHz): 0.599, 0.305, 0.253

34
Cc1cc([C@](O)(CCO)c2ccccc2)cnn1
H 1.500 -1.178 2.569
C 1.799 -1.439 -0.060
O -1.468 -0.138 1.112
N -0.365 3.016 -2.483
H -0.653 -4.138 -1.304
H -3.484 2.722 -2.472
H -1.382 -0.511 2.000
H 1.789 -4.505 -1.506
C 1.410 -3.592 -1.071
N 0.791 2.401 -2.211
C -1.449 1.744 -0.763
H -1.512 -2.050 -0.298
C 0.424 -1.223 0.062
C 0.836 1.486 -1.255
C -0.266 1.108 -0.476
C -2.712 3.425 -2.159
H 0.197 1.549 2.133
H 1.602 0.216 3.661
H 1.674 0.995 1.367
C 0.715 0.662 1.764
C 0.979 -0.285 2.918
C 2.288 -2.614 -0.621
H 2.505 -0.695 0.285
H 3.356 -2.762 -0.703
C -0.151 0.074 0.635
H -3.100 3.981 -1.306
C -0.449 -2.211 -0.393
O -0.277 -0.649 3.501
H -2.348 1.513 -0.213
C 0.040 -3.385 -0.955
H -2.508 4.115 -2.972
H -0.134 -1.364 4.123
C -1.455 2.699 -1.790
H 1.807 1.029 -1.119

## Cc1cc([C@H](O)[C@H](C)c2cnncn2)sc1C#N, C12H12N4OS

Harmonic vibrations (cm^-1): 17, 30, 41, 81, 89, 98, 130, 144, 183, 190, 207, 229, 248, 257, 290, 319, 349, 362, 404, 452, 492, 508, 528, 553, 584, 600, 621, 626, 678, 696, 724, 787, 819, 832, 877, 921, 928, 981, 985, 1001, 1004, 1034, 1060, 1062, 1073, 1097, 1129, 1147, 1172, 1196, 1214, 1239, 1255, 1303, 1311, 1340, 1361, 1398, 1402, 1416, 1429, 1470, 1475, 1486, 1493, 1500, 1507, 1520, 1567, 1604, 1604, 2269, 3040, 3045, 3047, 3049, 3113, 3125, 3139, 3143, 3193, 3208, 3225, 3676
Zero-point energy: 143.0 kcal/mol
Entropy at 298.15 K (vibrations below 60 cm^-1 counted as 60): 553.2 J/(mol K)
Rotational constants (GHz): 0.580, 0.274, 0.246

30
Cc1cc([C@H](O)[C@H](C)c2cnncn2)sc1C#N
S -1.969 -0.496 -0.883
H -3.138 2.615 2.306
H 0.246 -2.190 -1.182
C -2.234 1.518 0.714
H -0.569 -2.469 1.069
N 2.966 1.567 -1.658
C 1.882 -2.984 -0.038
C -3.705 1.580 -1.300
C 1.639 -0.221 -2.161
H -1.852 3.478 1.471
N 2.302 0.850 -2.568
C -0.012 -1.556 0.846
N -4.516 2.056 -1.979
C 0.894 -1.865 -0.365
C 2.917 1.163 -0.397
H 3.455 1.774 0.314
C 1.621 -0.632 -0.823
C -1.243 0.664 1.278
H 1.411 -0.630 1.746
C -2.714 1.004 -0.465
H 1.345 -3.865 0.310
N 2.279 0.087 0.079
C -0.994 -0.453 0.534
H 2.461 -3.256 -0.919
H -0.736 0.861 2.210
H 2.566 -2.669 0.747
H 1.104 -0.768 -2.926
H -3.432 3.294 0.703
O 0.722 -1.259 2.007
C -2.693 2.800 1.329

## Cc1cc([C@H](O)c2c(S)cccc2OCS(N)(=O)=O)n[nH]1, C12H15N3O4S2

Harmonic vibrations (cm^-1): 29, 32, 38, 69, 70, 94, 103, 130, 142, 154, 170, 190, 195, 208, 231, 241, 292, 310, 334, 354, 364, 401, 414, 423, 448, 471, 485, 504, 518, 526, 547, 571, 576, 594, 651, 658, 681, 713, 735, 750, 786, 796, 802, 822, 865, 887, 892, 904, 940, 974, 986, 999, 1016, 1045, 1066, 1071, 1104, 1109, 1136, 1156, 1179, 1190, 1193, 1213, 1216, 1245, 1262, 1287, 1297, 1318, 1348, 1364, 1414, 1418, 1437, 1448, 1473, 1479, 1490, 1493, 1495, 1505, 1532, 1599, 1619, 1623, 1638, 2693, 3048, 3091, 3107, 3116, 3146, 3158, 3194, 3211, 3220, 3274, 3279, 3614, 3666, 3800
Zero-point energy: 171.8 kcal/mol
Entropy at 298.15 K (vibrations below 60 cm^-1 counted as 60): 615.8 J/(mol K)
Rotational constants (GHz): 0.353, 0.248, 0.173

36
Cc1cc([C@H](O)c2c(S)cccc2OCS(N)(=O)=O)n[nH]1
C 0.991 -1.113 -1.118
O 2.557 0.736 -0.887
H -1.448 -3.026 -3.457
C 0.573 2.217 4.029
C 1.665 1.207 1.875
H 3.526 -2.685 -1.180
H 2.715 -0.987 0.106
H -1.808 -0.644 -3.028
C -0.769 -2.496 -2.806
C -0.974 -1.143 -2.560
O -1.935 2.094 0.873
C 1.220 0.169 1.034
C 0.723 1.286 2.878
O -0.194 0.881 -1.442
S 2.516 -3.421 -0.699
N -2.520 -0.193 0.233
N 0.093 -0.371 1.486
N -0.176 0.314 2.617
C 0.311 -3.156 -2.244
H 2.542 1.817 1.753
O -3.821 1.683 -0.705
H -1.216 2.599 -1.692
H 0.312 1.682 4.941
S -2.525 1.363 -0.200
C -0.095 -0.467 -1.722
H -1.967 1.209 -2.505
C -1.423 1.534 -1.622
C 1.194 -2.465 -1.412
H -1.611 -0.514 0.585
H -1.057 0.169 3.075
H 0.490 -4.200 -2.455
C 1.909 -0.328 -0.206
H -0.206 2.952 3.828
H -2.969 -0.805 -0.431
H 1.507 2.746 4.200
H 1.869 1.357 -1.146

## Cc1cc([C@H](O)c2cc(S(N)(=O)=O)c3nc(S)ccc3c2)cs1, C15H14N2O3S3

Harmonic vibrations (cm^-1): 9, 27, 33, 61, 64, 81, 96, 113, 131, 163, 174, 184, 214, 232, 253, 263, 273, 278, 292, 309, 312, 347, 364, 369, 408, 440, 443, 463, 489, 500, 512, 543, 552, 579, 586, 597, 618, 664, 675, 682, 699, 729, 742, 775, 806, 823, 832, 848, 870, 887, 892, 908, 926, 945, 959, 981, 993, 1006, 1026, 1064, 1090, 1120, 1131, 1151, 1172, 1176, 1190, 1203, 1219, 1235, 1247, 1254, 1325, 1330, 1364, 1403, 1408, 1417, 1418, 1426, 1435, 1490, 1490, 1496, 1514, 1518, 1592, 1600, 1606, 1638, 1665, 2713, 2995, 3045, 3112, 3134, 3185, 3194, 3198, 3205, 3207, 3248, 3482, 3615, 3837
Zero-point energy: 169.5 kcal/mol
Entropy at 298.15 K (vibrations below 60 cm^-1 counted as 60): 641.4 J/(mol K)
Rotational constants (GHz): 0.344, 0.119, 0.100

37
Cc1cc([C@H](O)c2cc(S(N)(=O)=O)c3nc(S)ccc3c2)cs1
C -0.808 0.412 -0.324
C 2.805 3.338 -1.130
N 0.110 3.296 2.003
C 2.822 1.234 -2.266
H 2.611 5.391 -0.133
H -3.173 -4.413 3.325
S -0.989 2.819 0.896
O -1.275 3.944 0.074
C -0.089 -3.536 0.337
H -2.940 -1.858 0.794
H -3.613 -2.716 3.129
H 0.287 2.575 2.687
O -2.020 2.137 1.610
C -1.896 -3.284 2.020
H 3.262 0.514 -2.943
N 1.680 3.088 -0.504
H 4.349 2.712 -2.521
H -0.733 -3.484 -2.394
S 3.618 4.870 -0.843
C 1.058 1.901 -0.756
C 0.925 -0.302 -1.827
H 0.950 3.620 1.535
C -1.046 -2.643 -0.058
O -0.339 -2.609 -2.375
C -0.992 -1.874 -1.355
H 1.349 -1.035 -2.500
C 3.424 2.436 -2.035
H -2.236 -3.161 4.136
C -2.082 -2.505 0.913
C -0.256 -0.565 -1.184
C -0.180 1.612 -0.120
C -2.776 -3.404 3.222
S -0.447 -4.200 1.873
H -1.742 0.228 0.190
C 1.599 0.925 -1.623
H 0.803 -3.821 -0.194
H -2.019 -1.642 -1.658

## Cc1cc(C)c(Br)c(O[C@]2(CCO)C[C@H](Br)SCS2)c1C, C15H20Br2O2S2

Harmonic vibrations (cm^-1): 16, 36, 40, 53, 70, 86, 98, 106, 126, 145, 154, 163, 184, 190, 205, 211, 218, 239, 254, 260, 279, 296, 312, 321, 330, 349, 364, 384, 436, 450, 467, 467, 482, 493, 557, 574, 587, 612, 635, 671, 687, 713, 727, 757, 773, 809, 840, 857, 873, 882, 913, 961, 992, 1001, 1007, 1029, 1044, 1058, 1062, 1072, 1072, 1106, 1112, 1117, 1139, 1168, 1170, 1182, 1220, 1238, 1243, 1259, 1282, 1290, 1300, 1340, 1363, 1376, 1398, 1411, 1415, 1421, 1427, 1448, 1448, 1467, 1477, 1481, 1488, 1492, 1499, 1506, 1510, 1515, 1517, 1601, 1645, 3003, 3034, 3036, 3043, 3046, 3063, 3072, 3093, 3096, 3096, 3099, 3110, 3121, 3128, 3131, 3134, 3147, 3156, 3170, 3809
Zero-point energy: 204.0 kcal/mol
Entropy at 298.15 K (vibrations below 60 cm^-1 counted as 60): 672.3 J/(mol K)
Rotational constants (GHz): 0.273, 0.121, 0.105

41
Cc1cc(C)c(Br)c(O[C@]2(CCO)C[C@H](Br)SCS2)c1C
C -1.095 -1.711 -2.291
H 0.592 -1.635 2.324
H -1.245 -4.648 0.397
H 0.796 3.232 -1.249
C 0.428 1.538 1.753
H 1.467 1.689 2.050
H 3.066 3.835 -0.248
C 1.175 -1.646 1.400
C 0.302 -1.607 0.176
H 1.868 -0.811 1.416
O 3.124 2.169 -1.365
H -2.371 -2.734 -3.664
C -2.252 1.080 1.003
H -1.081 -1.800 -4.434
H -3.301 1.071 0.712
H 2.633 1.345 -1.433
H 0.436 -4.387 0.857
H 2.966 2.354 0.694
C -0.470 2.467 2.550
H -1.787 -3.607 -1.598
H 0.167 0.514 2.005
H -0.439 3.489 2.186
H -2.470 -0.969 -3.764
C 2.625 2.840 -0.227
C 0.309 -0.516 -0.699
Br -0.032 0.757 -3.217
O 1.026 0.617 -0.398
C -1.182 -2.742 -1.356
C 0.343 1.741 0.235
C -0.480 -2.724 -0.157
C -1.796 -1.812 -3.612
H 1.755 -2.569 1.404
C -0.539 -3.907 0.767
S -1.382 1.973 -0.290
H -1.898 0.052 1.054
Br 0.169 2.597 4.388
H 0.813 3.814 0.410
H -0.846 -3.614 1.772
C -0.323 -0.606 -1.946
C 1.106 2.982 -0.233
S -2.180 1.886 2.628